# Computed effects of one substituent (isolated molecules, 298.15 K, machine-learned potential, ±0.5 kcal/mol)

## Bond dissociation enthalpy

substituent	molecule	product	bond dissociation enthalpy (kcal/mol)
hydroxy	CCCC(O)O	CCCC([O])O + [H]	105.6
methoxy	CCCC(O)OC	CCCC([O])OC + [H]	105.8
benzyl	CCCC(O)Cc1ccccc1	CCCC([O])Cc1ccccc1 + [H]	106.7
methoxymethyl	CCCC(O)COC	CCCC([O])COC + [H]	107.6
formyl	CCCC(O)C=O	CCCC([O])C=O + [H]	108.4

substituent	molecule	product	bond dissociation enthalpy (kcal/mol)
carboxy	NC(=O)CC(=O)C(=O)O	NC(=O)[CH]C(=O)C(=O)O + [H]	90.0
methoxymethyl	COCC(=O)CC(N)=O	COCC(=O)[CH]C(N)=O + [H]	90.3
oxiranyl	NC(=O)CC(=O)C1CO1	NC(=O)[CH]C(=O)C1CO1 + [H]	91.4
bromo	NC(=O)CC(=O)Br	NC(=O)[CH]C(=O)Br + [H]	92.3
hydroxy	NC(=O)CC(=O)O	NC(=O)[CH]C(=O)O + [H]	93.0

## Deprotonation enthalpy

substituent	molecule	product	deprotonation enthalpy (kcal/mol)
azidocarbonyl	[N-]=[N+]=NC(=O)CC(=O)NCC=O	[N-]=[N+]=NC(=O)CC(=O)[N-]CC=O	342.3
4-pyridyl	O=CCNC(=O)Cc1ccncc1	O=CC[N-]C(=O)Cc1ccncc1	343.0
vinyl	C=CCC(=O)NCC=O	C=CCC(=O)[N-]CC=O	349.3
methyl	CCC(=O)NCC=O	CCC(=O)[N-]CC=O	351.5
dimethylamino	CN(C)CC(=O)NCC=O	CN(C)CC(=O)[N-]CC=O	351.7